**Conformers, calculated (gas phase, atoms numbered as in the SMILES, hydrogens last, ±0.4 kJ/mol)**

c1cc2c([nH]1)CCC[C@@H]2/N=N/[C@@H]1NCCCO[C@@H]2CCCS[C@@H]12:

| conformer | shape | energy above the lowest (kJ/mol) |
| --- | --- | --- |
| 1 | C8-C9-N10-N11 135°; N10-N11-C12-N13 -101° | 0.00 |
| 2 | C8-C9-N10-N11 118°; N10-N11-C12-N13 -112° | 0.86 |
| 3 | C8-C9-N10-N11 123°; N10-N11-C12-N13 -25° | 2.53 |
| 4 | C8-C9-N10-N11 9°; N10-N11-C12-N13 -104° | 8.81 |
| 5 | C8-C9-N10-N11 -88°; N10-N11-C12-N13 -104° | 8.84 |

c1cc2c([nH]1)CCC[C@@H]2/N=N/[C@@H]1NCCCO[C@@H]2CCCS[C@H]12:

| conformer | shape | energy above the lowest (kJ/mol) |
| --- | --- | --- |
| 1 | C8-C9-N10-N11 154°; N10-N11-C12-N13 9°; hydrogen bond N13-H···N10 2.05 Å | 0.00 |
| 2 | C8-C9-N10-N11 -99°; N10-N11-C12-N13 3°; hydrogen bond N13-H···N10 2.03 Å | 1.91 |
| 3 | C8-C9-N10-N11 121°; N10-N11-C12-N13 -146° | 7.32 |
| 4 | C8-C9-N10-N11 134°; N10-N11-C12-N13 -120° | 9.77 |
| 5 | C8-C9-N10-N11 129°; N10-N11-C12-N13 -110° | 12.79 |

c1cc2c([nH]1)CCC[C@@H]2/N=N/[C@H]1NCCCO[C@H]2CCCS[C@@H]21:

| conformer | shape | energy above the lowest (kJ/mol) |
| --- | --- | --- |
| 1 | C8-C9-N10-N11 132°; N10-N11-C12-N13 -6°; O17 on C18 equatorial; C12 on C23 equatorial; hydrogen bond N13-H···N10 2.02 Å | 0.00 |
| 2 | C8-C9-N10-N11 131°; N10-N11-C12-N13 123°; O17 on C18 equatorial; C12 on C23 equatorial | 2.17 |
| 3 | C8-C9-N10-N11 147°; N10-N11-C12-N13 119° | 8.17 |
| 4 | C8-C9-N10-N11 -143°; N10-N11-C12-N13 121°; O17 on C18 equatorial; C12 on C23 equatorial | 8.82 |
| 5 | C8-C9-N10-N11 139°; N10-N11-C12-N13 47° | 10.21 |

NS(=O)(=O)[C@@]1(C[C@@H]2CCCNC2)CNCCCO1:

| conformer | shape | energy above the lowest (kJ/mol) |
| --- | --- | --- |
| 1 | H19-N1-S2-O3 170°; N1-S2-C5-C6 175°; S2-C5-C6-C7 -59°; C5-C6-C7-C8 -58°; hydrogen bond N1-H···N14 2.12 Å | 0.00 |
| 2 | H19-N1-S2-O3 -132°; N1-S2-C5-C6 -169°; S2-C5-C6-C7 -52°; C5-C6-C7-C8 -62°; C6 on C7 equatorial | 5.02 |
| 3 | H19-N1-S2-O3 -8°; N1-S2-C5-C6 -65°; S2-C5-C6-C7 -176°; C5-C6-C7-C8 -90°; C6 on C7 equatorial | 8.78 |
| 4 | H19-N1-S2-O3 176°; N1-S2-C5-C6 161°; S2-C5-C6-C7 64°; C5-C6-C7-C8 -90°; hydrogen bond N1-H···N14 2.23 Å | 9.01 |
| 5 | H19-N1-S2-O3 -133°; N1-S2-C5-C6 55°; S2-C5-C6-C7 -87°; C5-C6-C7-C8 -93°; C6 on C7 equatorial | 9.82 |

CCOC(=O)c1ccc(F)cc1Cl:

| conformer | shape | energy above the lowest (kJ/mol) |
| --- | --- | --- |
| 1 | C1-C2-O3-C4 -178°; C2-O3-C4-O5 -3°; O3-C4-C6-C7 148° | 0.00 |
| 2 | C1-C2-O3-C4 175°; C2-O3-C4-O5 1°; O3-C4-C6-C7 20° | 0.74 |
| 3 | C1-C2-O3-C4 -84°; C2-O3-C4-O5 2°; O3-C4-C6-C7 -150° | 0.89 |
| 4 | C1-C2-O3-C4 -174°; C2-O3-C4-O5 174°; O3-C4-C6-C7 105° | 28.76 |
| 5 | C1-C2-O3-C4 -84°; C2-O3-C4-O5 166°; O3-C4-C6-C7 113° | 29.94 |

CO[C@@H]1CCN[C@@H](S)[C@@]1(F)B(O)O:

| conformer | shape | energy above the lowest (kJ/mol) |
| --- | --- | --- |
| 1 | C1-O2-C3-C4 -144°; N6-C7-S8-H24 56°; C7-C9-B11-O12 40°; C9-B11-O12-H25 -5°; C9-B11-O13-H26 6°; O2 on C3 axial; S8 on C7 equatorial; F10 on C9 equatorial; B11 on C9 axial; hydrogen bond O12-H···N6 1.95 Å | 0.00 |
| 2 | C1-O2-C3-C4 -79°; N6-C7-S8-H24 157°; C7-C9-B11-O12 -110°; C9-B11-O12-H25 -4°; C9-B11-O13-H26 179°; O2 on C3 equatorial; S8 on C7 axial; F10 on C9 axial; B11 on C9 equatorial | 13.02 |
| 3 | C1-O2-C3-C4 54°; N6-C7-S8-H24 -78°; C7-C9-B11-O12 -44°; C9-B11-O12-H25 -178°; C9-B11-O13-H26 4°; O2 on C3 equatorial; S8 on C7 axial; F10 on C9 axial; B11 on C9 equatorial; hydrogen bond O13-H···O2 1.89 Å | 16.71 |
| 4 | C1-O2-C3-C4 -144°; N6-C7-S8-H24 45°; C7-C9-B11-O12 42°; C9-B11-O12-H25 179°; C9-B11-O13-H26 -179°; O2 on C3 axial; S8 on C7 equatorial; F10 on C9 equatorial; B11 on C9 axial | 46.34 |